**Geometry (calculated, isolated molecules, Å, at the energy minimum)**

CCCC(=O)/N=C\N, C5H10N2O:

18
CCCC(=O)/N=C\N
C -1.788 1.225 -1.311
C -1.888 0.855 0.163
C -1.148 -0.431 0.490
C 0.355 -0.310 0.426
O 0.909 0.785 0.373
N 0.998 -1.542 0.462
C 2.298 -1.560 0.428
N 3.143 -0.528 0.361
H -2.210 0.438 -1.937
H -2.329 2.146 -1.523
H -0.749 1.371 -1.602
H -2.936 0.736 0.441
H -1.483 1.663 0.772
H -1.443 -1.247 -0.173
H -1.379 -0.777 1.501
H 2.775 -2.535 0.456
H 2.745 0.401 0.337
H 4.131 -0.691 0.337

Rotational constants (GHz): 5.078, 1.091, 0.990

CCCC(=O)/N=C/N(C)C, C7H14N2O:

24
CCCC(=O)/N=C/N(C)C
C -2.386 -2.166 -2.021
C -1.929 -0.869 -2.675
C -0.625 -0.355 -2.089
C -0.749 0.161 -0.675
O -1.827 0.382 -0.153
N 0.501 0.380 -0.074
C 0.426 0.708 1.177
N 1.494 0.993 1.926
C 1.364 1.301 3.331
C 2.833 0.962 1.379
H -1.636 -2.947 -2.146
H -3.317 -2.523 -2.459
H -2.552 -2.019 -0.955
H -1.794 -1.026 -3.746
H -2.698 -0.106 -2.554
H 0.151 -1.123 -2.097
H -0.224 0.475 -2.677
H -0.532 0.767 1.693
H 1.799 2.277 3.547
H 0.314 1.314 3.606
H 1.879 0.552 3.936
H 3.430 0.207 1.893
H 2.768 0.722 0.323
H 3.311 1.933 1.510

Rotational constants (GHz): 3.564, 0.525, 0.491